## Calculated vibrations of C=C/C=C/[C@@]1(C(N)=O)SC[C@@]1(OC(F)(F)F)C(C)=O, C11H12F3NO3S (gas phase, harmonic)

Harmonic vibrations (cm^-1): 30, 36, 54, 69, 76, 91, 109, 125, 136, 153, 164, 167, 186, 223, 240, 250, 286, 310, 331, 358, 366, 411, 421, 435, 478, 492, 514, 562, 570, 591, 619, 626, 640, 670, 689, 720, 731, 756, 822, 866, 886, 922, 932, 945, 973, 984, 994, 1031, 1037, 1051, 1084, 1107, 1143, 1148, 1191, 1199, 1210, 1245, 1265, 1276, 1298, 1305, 1316, 1327, 1381, 1407, 1456, 1477, 1485, 1487, 1614, 1650, 1704, 1758, 1781, 3046, 3111, 3121, 3149, 3158, 3160, 3165, 3167, 3186, 3246, 3580, 3716
Zero-point energy: 140.4 kcal/mol
Entropy at 298.15 K (vibrations below 60 cm^-1 counted as 60): 600.3 J/(mol K)
Rotational constants (GHz): 0.553, 0.255, 0.236